Calculated conformers (isolated molecules, atoms numbered as in the SMILES, hydrogens last, ±0.1 kcal/mol)

CO[C@]1(C(=O)O)CCC[C@H]1C[C@]1(C(N)=O)C[C@@H]2[C@@H](C)C[C@@H]21:

conformer: shape, relative energy (kcal/mol)
1: C1-O2-C3-C4 64°; O2-C3-C4-O5 -144°; C3-C4-O6-H25 7°; C9-C10-C11-C12 -155°; C10-C11-C12-C13 -84°; hydrogen bond O6-H···O15 1.70 Å, 0.00
2: C1-O2-C3-C4 -174°; O2-C3-C4-O5 -172°; C3-C4-O6-H25 -4°; C9-C10-C11-C12 -69°; C10-C11-C12-C13 -56°; hydrogen bond O6-H···O2 1.83 Å, 2.87
3: C1-O2-C3-C4 74°; O2-C3-C4-O5 -155°; C3-C4-O6-H25 -3°; C9-C10-C11-C12 -63°; C10-C11-C12-C13 -61°; hydrogen bond O6-H···O2 2.01 Å, 4.46
4: C1-O2-C3-C4 66°; O2-C3-C4-O5 20°; C3-C4-O6-H25 -177°; C9-C10-C11-C12 -87°; C10-C11-C12-C13 59°, 4.51
5: C1-O2-C3-C4 67°; O2-C3-C4-O5 18°; C3-C4-O6-H25 -178°; C9-C10-C11-C12 -76°; C10-C11-C12-C13 69°, 4.90

CO[C@]1(C(=O)O)OCC[C@H]1Cl:

1: C1-O2-C3-C4 57°; O2-C3-C4-O5 49°; C3-C4-O6-H15 -1°; hydrogen bond O6-H···O7 1.92 Å, 0.00
2: C1-O2-C3-C4 62°; O2-C3-C4-O5 -121°; C3-C4-O6-H15 179°, 1.97
3: C1-O2-C3-C4 -52°; O2-C3-C4-O5 68°; C3-C4-O6-H15 -5°; hydrogen bond O6-H···O7 1.92 Å, 3.31
4: C1-O2-C3-C4 72°; O2-C3-C4-O5 -145°; C3-C4-O6-H15 -9°; hydrogen bond O6-H···O2 2.06 Å, 4.04
5: C1-O2-C3-C4 74°; O2-C3-C4-O5 -158°; C3-C4-O6-H15 1°; hydrogen bond O6-H···O2 2.08 Å, 4.04

CO[C@]1(C(=O)O)OCC[C@@H]1Cl:

1: C1-O2-C3-C4 169°; O2-C3-C4-O5 169°; C3-C4-O6-H15 5°; hydrogen bond O6-H···O2 1.89 Å, 0.00
2: C1-O2-C3-C4 71°; O2-C3-C4-O5 -2°; C3-C4-O6-H15 -179°, 0.86
3: C1-O2-C3-C4 -60°; O2-C3-C4-O5 90°; C3-C4-O6-H15 -8°; hydrogen bond O6-H···O7 1.98 Å, 1.88
4: C1-O2-C3-C4 65°; O2-C3-C4-O5 -144°; C3-C4-O6-H15 177°, 2.66
5: C1-O2-C3-C4 -57°; O2-C3-C4-O5 135°; C3-C4-O6-H15 -176°, 3.35

CO[C@]1(C(=O)Oc2cccc(OC(F)(F)F)c2)C[C@@H]2NCC[C@@H]2N1:

1: C1-O2-C3-C4 -64°; O2-C3-C4-O5 135°; C3-C4-O6-C7 -179°; C4-O6-C7-C8 -62°; C10-C11-O12-C13 -93°; hydrogen bond N24-H···O5 2.20 Å, 0.00
2: C1-O2-C3-C4 -65°; O2-C3-C4-O5 146°; C3-C4-O6-C7 -176°; C4-O6-C7-C8 72°; C10-C11-O12-C13 92°; hydrogen bond N24-H···O5 2.23 Å, 0.17
3: C1-O2-C3-C4 -65°; O2-C3-C4-O5 137°; C3-C4-O6-C7 -179°; C4-O6-C7-C8 63°; C10-C11-O12-C13 -175°; hydrogen bond N24-H···O5 2.19 Å, 1.10
4: C1-O2-C3-C4 -64°; O2-C3-C4-O5 144°; C3-C4-O6-C7 -177°; C4-O6-C7-C8 60°; C10-C11-O12-C13 -96°; hydrogen bond N24-H···O5 2.21 Å, 2.11
5: C1-O2-C3-C4 -73°; O2-C3-C4-O5 -1°; C3-C4-O6-C7 176°; C4-O6-C7-C8 -106°; C10-C11-O12-C13 179°, 3.86

CO[C@]1(C(=O)c2cnccc2O)CC[C@H](O)C1:

1: C1-O2-C3-C4 -60°; O2-C3-C4-O5 135°; C3-C4-C6-C7 -1°; C10-C11-O12-H24 -179°; C14-C15-O16-H30 -65°; hydrogen bond O12-H···O5 1.68 Å; hydrogen bond O16-H···O2 2.06 Å, 0.00
2: C1-O2-C3-C4 63°; O2-C3-C4-O5 -138°; C3-C4-C6-C7 2°; C10-C11-O12-H24 178°; C14-C15-O16-H30 -63°; hydrogen bond O12-H···O5 1.68 Å; hydrogen bond O16-H···O2 2.18 Å, 0.29
3: C1-O2-C3-C4 64°; O2-C3-C4-O5 -134°; C3-C4-C6-C7 1°; C10-C11-O12-H24 178°; C14-C15-O16-H30 -170°; hydrogen bond O12-H···O5 1.69 Å, 0.99
4: C1-O2-C3-C4 -63°; O2-C3-C4-O5 135°; C3-C4-C6-C7 -2°; C10-C11-O12-H24 -178°; C14-C15-O16-H30 173°; hydrogen bond O12-H···O5 1.68 Å, 1.22
5: C1-O2-C3-C4 56°; O2-C3-C4-O5 -131°; C3-C4-C6-C7 2°; C10-C11-O12-H24 179°; C14-C15-O16-H30 70°; hydrogen bond O12-H···O5 1.69 Å, 2.35

CO[C@]1(C(=O)c2cnccc2O)CC[C@@H](O)C1:

1: C1-O2-C3-C4 62°; O2-C3-C4-O5 -132°; C3-C4-C6-C7 1°; C10-C11-O12-H24 179°; C14-C15-O16-H30 -65°; hydrogen bond O12-H···O5 1.68 Å, 0.00
2: C1-O2-C3-C4 61°; O2-C3-C4-O5 -125°; C3-C4-C6-C7 -6°; C10-C11-O12-H24 -178°; C14-C15-O16-H30 -53°; hydrogen bond O12-H···O5 1.68 Å, 0.29
3: C1-O2-C3-C4 63°; O2-C3-C4-O5 -133°; C3-C4-C6-C7 1°; C10-C11-O12-H24 178°; C14-C15-O16-H30 -172°; hydrogen bond O12-H···O5 1.69 Å, 0.30
4: C1-O2-C3-C4 -60°; O2-C3-C4-O5 132°; C3-C4-C6-C7 -1°; C10-C11-O12-H24 -179°; C14-C15-O16-H30 -72°; hydrogen bond O12-H···O5 1.68 Å, 0.94